## Vibrations (calculated, gas phase, harmonic)

### CC(=O)[C@@H]1C[C@@H]1CCO, C7H12O2

Vibrational wavenumbers, cm⁻¹: 85, 89, 127, 142, 185, 200, 264, 332, 376, 397, 412, 520, 598, 626, 755, 768, 857, 874, 904, 959, 981, 997, 1048, 1055, 1076, 1106, 1113, 1136, 1141, 1204, 1224, 1253, 1292, 1355, 1383, 1393, 1430, 1432, 1446, 1473, 1481, 1487, 1495, 1518, 1748, 3017, 3038, 3043, 3081, 3099, 3117, 3144, 3150, 3161, 3183, 3243, 3818
Zero-point energy: 477.5 kJ/mol
Entropy at 298.15 K (vibrations below 60 cm^-1 counted as 60): 403.2 J/(mol K)
Rotational constants (GHz): 1.957, 1.580, 1.100

### CC(=O)[C@@H]1C[C@H]1CCO, C7H12O2

Vibrational wavenumbers, cm⁻¹: 49, 68, 107, 136, 161, 181, 266, 307, 327, 388, 403, 504, 598, 604, 784, 816, 853, 893, 918, 952, 972, 989, 1050, 1054, 1083, 1100, 1121, 1138, 1168, 1204, 1225, 1231, 1273, 1335, 1381, 1388, 1403, 1429, 1445, 1473, 1481, 1485, 1495, 1519, 1759, 3009, 3030, 3041, 3079, 3106, 3111, 3139, 3153, 3164, 3178, 3240, 3838
Zero-point energy: 476.1 kJ/mol
Entropy at 298.15 K (vibrations below 60 cm^-1 counted as 60): 415.4 J/(mol K)
Rotational constants (GHz): 4.286, 0.725, 0.697

### CC(=O)[C@@H]1C[C@H]1Oc1ccccc1, C11H12O2

Vibrational wavenumbers, cm⁻¹: 37, 49, 66, 89, 137, 185, 222, 237, 324, 378, 386, 420, 481, 522, 594, 594, 604, 624, 704, 766, 791, 797, 835, 854, 902, 910, 964, 979, 988, 998, 1016, 1021, 1046, 1055, 1074, 1101, 1109, 1132, 1170, 1188, 1191, 1207, 1233, 1284, 1329, 1352, 1361, 1394, 1429, 1472, 1484, 1485, 1492, 1532, 1638, 1652, 1754, 3040, 3109, 3156, 3158, 3165, 3185, 3192, 3192, 3205, 3212, 3217, 3261
Zero-point energy: 536.7 kJ/mol
Entropy at 298.15 K (vibrations below 60 cm^-1 counted as 60): 455.5 J/(mol K)
Rotational constants (GHz): 1.596, 0.469, 0.393

### CC(=O)[C@@H]1C[C@@H]1S, C5H8OS

Vibrational wavenumbers, cm⁻¹: 59, 128, 168, 221, 280, 328, 361, 398, 590, 625, 640, 760, 832, 886, 904, 951, 986, 1054, 1072, 1098, 1121, 1139, 1204, 1216, 1349, 1387, 1429, 1472, 1480, 1485, 1749, 2695, 3043, 3113, 3142, 3166, 3174, 3183, 3242
Zero-point energy: 311.8 kJ/mol
Entropy at 298.15 K (vibrations below 60 cm^-1 counted as 60): 367.2 J/(mol K)
Rotational constants (GHz): 3.440, 1.587, 1.363